# Calculated reaction thermochemistry (isolated molecules, 298.15 K, machine-learned potential, ±0.6 kcal/mol)

{"reaction": "FCCC(F)C1CCC1 + C ⇌ CCC(F)C1CCC1 + CF", "type": "exchange of groups with methane", "reaction_enthalpy_kcal_per_mol": 6.1}
{"reaction": "FCCC(F)C1CCC1 + ClCl ⇌ FCC(Cl)C(F)C1CCC1 + Cl", "type": "chlorination of a saturated carbon", "reaction_enthalpy_kcal_per_mol": -27.8}
{"reaction": "FCCC(F)C1CCC1 + [H][H] ⇌ CCCCC(F)CCF", "type": "opening of the four-membered ring with hydrogen", "reaction_enthalpy_kcal_per_mol": -33.3}
{"reaction": "FCCC(F)C1CCC1 + [H][H] ⇌ CCC(C)C(F)CCF", "type": "opening of the four-membered ring with hydrogen", "reaction_enthalpy_kcal_per_mol": -33.9}
{"reaction": "FCCC(F)C1CCC1 + ClCl ⇌ FCCC(F)(Cl)C1CCC1 + Cl", "type": "chlorination of a saturated carbon", "reaction_enthalpy_kcal_per_mol": -32.4}
{"reaction": "FCCC(F)C1CCC1 + C ⇌ CC(F)C1CCC1 + CCF", "type": "exchange of groups with methane", "reaction_enthalpy_kcal_per_mol": 2.3}